Bond lengths and angles of COC(=O)[C@@H](S[C@@H]1COC[C@H](B(O)O)C1)c1ccnnc1 (computed, gas phase, atoms numbered as in the SMILES, hydrogens last):

| bond | length (Å) |
| --- | --- |
| C1-O2 | 1.437 |
| O2-C3 | 1.339 |
| C3=O4 | 1.202 |
| C3-C5 | 1.516 |
| C5-S6 | 1.836 |
| S6-C7 | 1.819 |
| C7-C8 | 1.526 |
| C8-O9 | 1.411 |
| O9-C10 | 1.426 |
| C10-C11 | 1.521 |
| C11-B12 | 1.581 |
| B12-O13 | 1.364 |
| B12-O14 | 1.363 |
| C11-C15 | 1.536 |
| C5-C16 | 1.503 |
| C16:C17 | 1.382 |
| C17:C18 | 1.390 |
| C18:N19 | 1.333 |
| N19:N20 | 1.332 |
| N20:C21 | 1.331 |
| C15-C7 | 1.523 |
| C21:C16 | 1.399 |

| angle | value (degrees) |
| --- | --- |
| C1-O2-C3 | 114.4 |
| O2-C3-O4 | 124.0 |
| O2-C3-C5 | 113.1 |
| O4-C3-C5 | 123.0 |
| C3-C5-S6 | 111.4 |
| C3-C5-C16 | 116.8 |
| S6-C5-C16 | 110.3 |
| C5-S6-C7 | 102.0 |
| S6-C7-C8 | 109.5 |
| S6-C7-C15 | 113.6 |
| C8-C7-C15 | 108.9 |
| C7-C8-O9 | 110.2 |
| C8-O9-C10 | 112.6 |
| O9-C10-C11 | 111.7 |